## Calculated enthalpies of homolysis of C=COC(C=C)CC (gas phase, 298.15 K, ±0.5 kcal/mol)

bond: radicals formed | enthalpy of homolysis (kcal/mol)
- C-O: C=C[O] + C=C[CH]CC | 52.4
- C-C: C=C[CH]OC=C + [CH2]C | 73.3
- C-H: C=CO[C](C=C)CC + [H] | 84.3
- C-C: [CH2]C(C=C)OC=C + [CH3] | 91.2
- C-C: C=CO[CH]CC + [CH]=C | 97.8
- C-H: C=COC([CH]C)C=C + [H] | 99.5
- C-O: [CH]=C + C=CC([O])CC | 101.1
- C-H: [CH2]CC(C=C)OC=C + [H] | 101.6
- C-H: C=[C]C(CC)OC=C + [H] | 108.7
- C-H: C=[C]OC(C=C)CC + [H] | 108.7
- C-H: [CH]=CC(CC)OC=C + [H] | 111.0
- C-H: [CH]=COC(C=C)CC + [H] | 112.7